**Isomers (computed, gas phase, 298.15 K)**

C4H11FSi (±0.3 kcal/mol):

| isomer | ΔH relative to the lowest isomer listed (kcal/mol) |
| --- | --- |
| CC(C)C[SiH2]F | 0.0 |
| CCC[C@H](F)[SiH3] | 55.6 |

C6H7NO2 (±0.19 kcal/mol):

| isomer | ΔH relative to the lowest isomer listed (kcal/mol) |
| --- | --- |
| C#C/C=N/COC(C)=O | 0.0 |
| C#C/C=N\COC(C)=O | 0.8 |

C15H30N2O3S (±0.9 kcal/mol):

| isomer | ΔH relative to the lowest isomer listed (kcal/mol) |
| --- | --- |
| CC(C)[C@H]1C[C@H]2CCN[C@@H](CO)[C@H]2CC[C@@H](S(N)(=O)=O)C1 | 0.0 |
| CO[C@]12[C@H](CCC[C@@H]1S(N)(=O)=O)CC[C@@H](CN)[C@H]2C(C)C | 10.5 |

C5H9ClO2 (±0.4 kcal/mol):

| isomer | ΔH relative to the lowest isomer listed (kcal/mol) |
| --- | --- |
| CC(C)(CCl)C(=O)O | 0.0 |
| CC(=O)O[C@H](C)CCl | 6.6 |
| CC1(CCl)OCCO1 | 28.6 |
| OCC[C@H]1O[C@@H]1CCl | 47.5 |

C11H18O (±0.5 kcal/mol):

| isomer | ΔH relative to the lowest isomer listed (kcal/mol) |
| --- | --- |
| CC(=O)C[C@H]1CC[C@@H](C2CC2)C1 | 0.0 |
| C=C(C)[C@H]1CCC=C[C@@H]1COC | 13.6 |

C8H9NO3 (±0.2 kcal/mol):

| isomer | ΔH relative to the lowest isomer listed (kcal/mol) |
| --- | --- |
| CCC(=O)O/N=C\c1ccco1 | 0.0 |
| CCC(=O)O/N=C/c1ccco1 | 1.3 |

C4H5FN2 (±0.3 kcal/mol):

| isomer | ΔH relative to the lowest isomer listed (kcal/mol) |
| --- | --- |
| N#CCCC(=N)F | 0.0 |
| N#CC/C=N/CF | 11.5 |
| N#CC/N=C/CF | 19.6 |
| N#CC[C@H]1N[C@H]1F | 23.4 |
| N#C[C@H]1C[N@]1CF | 29.3 |
| N#CN1C[C@H]1CF | 35.6 |

C8H14O2 (±0.2 kcal/mol):

| isomer | ΔH relative to the lowest isomer listed (kcal/mol) |
| --- | --- |
| CCC/C=C/C(=O)CCO | 0.0 |
| CCC/C=C\C(=O)CCO | 2.0 |